Reaction enthalpies from bond strengths, calculated (gas phase, 298.15 K, bond dissociation enthalpies in kJ/mol, ±2 kJ/mol)

CC(CCC#N)C(N)=O + N -> N#CN + CCC(C)C(N)=O
Broken: C-C in CC(CCC#N)C(N)=O 516, N-H in N 449
Formed: C-N in N#CN 489, C-H in CCC(C)C(N)=O 426
ΔH = 965 - 915 = 50 kJ/mol

CC(CCC#N)C1CC1 + [H][H] -> CCCCC#N + C1CC1
Broken: C-C in CC(CCC#N)C1CC1 412, H-H in [H][H] 435
Formed: C-H in CCCCC#N 415, C-H in C1CC1 455
ΔH = 847 - 870 = -23 kJ/mol

CC(CCC#N)N(C)C + OO -> N#CO + CC(CCO)N(C)C
Broken: C-C in CC(CCC#N)N(C)C 513, O-O in OO 210
Formed: C-O in N#CO 492, C-O in CC(CCO)N(C)C 408
ΔH = 723 - 900 = -177 kJ/mol

CC(CCC#N)N=[N+]=[N-] + [H][H] -> CC#N + CC(C)N=[N+]=[N-]
Broken: C-C in CC(CCC#N)N=[N+]=[N-] 356, H-H in [H][H] 435
Formed: C-H in CC#N 403, C-H in CC(C)N=[N+]=[N-] 430
ΔH = 791 - 833 = -42 kJ/mol

CC(CCCN)C(=O)O + [H][H] -> NCCCCC(=O)O + C
Broken: C-C in CC(CCCN)C(=O)O 347, H-H in [H][H] 435
Formed: C-H in NCCCCC(=O)O 395, C-H in C 438
ΔH = 782 - 833 = -51 kJ/mol